Distorted molecules, calculated forces (kcal/mol/Å, ±0.2) and positions (Å). Atoms in the order of the SMILES, hydrogens last

## Fc1ccc([C@@H]2CO2)cc1

Energy above the relaxed shape: 10.6 kcal/mol

atom Fx Fy Fz x y z
F1 1.0 -0.5 0.5 -1.429 0.732 3.439
C2 -15.3 8.4 -7.0 -0.941 0.560 2.199
C3 14.7 -7.0 -7.1 0.288 -0.055 2.045
C4 -37.1 18.8 -0.8 0.788 -0.231 0.762
C5 179.0 -92.7 -29.0 -0.036 0.255 -0.330
C6 -22.5 11.6 13.3 0.575 -0.010 -1.722
C7 -3.0 0.5 2.2 1.062 -1.321 -2.163
O8 -3.9 3.3 6.9 1.973 -0.265 -1.857
C9 -105.1 54.3 7.3 -1.166 0.833 -0.155
C10 -3.8 0.8 20.6 -1.682 1.012 1.123
H11 -0.1 0.0 0.9 0.836 -0.380 2.918
H12 -3.1 1.9 -5.9 1.754 -0.691 0.612
H13 1.7 -0.3 -3.5 0.173 0.655 -2.478
H14 0.0 0.0 0.4 1.009 -1.591 -3.210
H15 0.4 -0.3 0.1 1.055 -2.137 -1.451
H16 -2.6 1.3 0.1 -1.727 1.184 -1.010
H17 -0.2 0.0 0.9 -2.633 1.496 1.290

## CC(C)(C)[C@@H]1CC[C@H]1c1cccs1

Energy above the relaxed shape: 38.2 kcal/mol

atom Fx Fy Fz x y z
C1 -7.0 -57.9 91.1 2.851 -0.157 0.928
C2 -41.9 78.5 38.1 1.414 0.199 0.846
C3 50.6 4.6 -25.1 0.519 -0.446 1.993
C4 61.4 -12.1 46.6 1.294 1.789 1.059
C5 -36.7 -31.9 35.8 0.888 -0.109 -0.516
C6 5.3 17.5 -11.1 1.439 0.491 -1.768
C7 20.1 57.5 -43.1 0.007 0.386 -2.336
C8 -32.1 -100.5 -5.9 -0.522 0.451 -0.941
C9 111.7 -23.7 -38.7 -1.804 -0.378 -0.678
C10 -116.6 -0.8 41.2 -2.906 0.055 -0.175
C11 20.8 34.6 10.5 -3.945 -1.003 -0.001
C12 63.5 37.2 -26.4 -3.489 -2.206 -0.357
S13 -34.4 18.3 21.8 -1.815 -2.110 -1.035
H14 29.9 16.3 -28.1 3.405 0.366 0.225
H15 8.4 24.8 -8.2 2.914 -1.282 0.842
H16 -7.2 -0.9 -45.8 3.215 0.036 2.021
H17 -22.7 9.6 -4.9 -0.499 -0.170 1.908
H18 -1.4 -8.2 -15.0 0.889 -0.160 2.999
H19 -2.6 -12.3 13.2 0.594 -1.505 1.791
H20 -22.2 -6.4 -0.2 1.977 2.361 0.393
H21 -21.1 3.3 -18.7 0.317 2.189 1.200
H22 -6.7 -17.7 -26.4 1.735 2.066 2.086
H23 -5.1 25.9 -10.0 0.874 -1.245 -0.564
H24 13.8 -2.2 -10.6 2.206 -0.079 -2.245
H25 -3.7 -15.3 -5.6 1.749 1.545 -1.605
H26 2.0 -8.8 16.2 -0.297 1.158 -3.084
H27 -7.2 -34.8 -8.6 -0.121 -0.535 -2.819
H28 2.4 60.3 23.0 -0.808 1.397 -0.678
H29 9.9 3.7 -2.3 -3.164 1.058 0.130
H30 1.9 -3.1 -5.8 -4.896 -0.801 0.483
H31 -33.2 -55.5 2.9 -3.899 -3.132 -0.384

## COCOC(=O)CN(C)C

Energy above the relaxed shape: 106.7 kcal/mol

atom Fx Fy Fz x y z
C1 -15.0 -118.2 -93.4 -1.462 2.325 2.103
O2 -3.3 -2.1 -33.3 -0.609 3.169 1.357
C3 20.2 -1.0 46.6 -0.568 2.920 -0.067
O4 -116.9 0.2 10.9 0.508 1.853 -0.327
C5 16.8 -80.5 -68.8 -0.251 0.666 -0.455
O6 22.0 64.6 35.9 -1.396 0.364 -0.791
C7 117.1 14.6 -67.0 0.739 -0.479 -0.641
N8 -116.6 187.6 76.6 0.423 -1.983 -1.104
C9 138.5 -66.7 34.1 -0.308 -2.350 0.102
C10 103.2 -86.7 13.1 1.530 -2.613 -1.491
H11 13.7 44.2 14.2 -2.416 1.972 1.566
H12 20.7 45.5 4.4 -1.165 1.179 2.144
H13 -8.5 32.6 54.8 -1.581 2.598 3.074
H14 12.7 -9.8 -2.8 -1.568 2.616 -0.399
H15 8.2 -6.1 8.7 -0.266 3.830 -0.585
H16 -33.7 -22.1 63.5 1.376 -0.047 -1.649
H17 -32.2 -19.0 -37.2 1.538 -0.392 0.235
H18 -52.2 21.3 -18.1 -0.844 -1.676 0.693
H19 -33.0 -27.3 -31.7 0.601 -2.262 0.967
H20 -26.3 1.1 20.2 -0.486 -3.412 -0.038
H21 -43.8 6.5 -16.9 2.499 -2.636 -0.779
H22 -1.5 1.7 -9.4 1.909 -2.236 -2.428
H23 9.9 19.7 -4.4 1.261 -3.702 -1.598